## Reaction energies (calculated, isolated molecules, 298.15 K, machine-learned potential, ±0.6 kcal/mol)

{"reaction": "CC(C)(C)C(=O)C(=O)S + methane (C) = CC(=O)S + CC(C)(C)C=O", "heat_of_reaction_kcal_per_mol": 2.6, "gibbs_energy_of_reaction_kcal_per_mol": -1.0}
{"reaction": "CC(C)(C)C(=O)C(=O)S + water (O) = CC(C)(C)C(O)(O)C(=O)S", "heat_of_reaction_kcal_per_mol": -6.8, "gibbs_energy_of_reaction_kcal_per_mol": 5.3}
{"reaction": "CC(C)(C)C(=O)C(=O)S + chlorine (ClCl) = CC(C)(CCl)C(=O)C(=O)S + hydrogen chloride (Cl)", "heat_of_reaction_kcal_per_mol": -28.5, "gibbs_energy_of_reaction_kcal_per_mol": -27.8}
{"reaction": "CC(C)(C)C(=O)C(=O)S + methane (C) = CC(=O)C(C)(C)C + O=CS", "heat_of_reaction_kcal_per_mol": 4.5, "gibbs_energy_of_reaction_kcal_per_mol": 1.9}
{"reaction": "CC(C)(C)C(=O)C(=O)S + methanol (CO) = COC(O)(C(=O)S)C(C)(C)C", "heat_of_reaction_kcal_per_mol": -11.1, "gibbs_energy_of_reaction_kcal_per_mol": 2.7}
{"reaction": "CC(C)(C)C(=O)C(=O)S + hydrogen ([H][H]) = CC(C)(C)C(O)C(=O)S", "heat_of_reaction_kcal_per_mol": -18.1, "gibbs_energy_of_reaction_kcal_per_mol": -9.2}
{"reaction": "CC(C)(C)C(=O)C(=O)S + hydroxylamine (NO) = CC(C)(C)C(=NO)C(=O)S + water (O)", "heat_of_reaction_kcal_per_mol": -8.6, "gibbs_energy_of_reaction_kcal_per_mol": -7.3}
{"reaction": "CC(C)(C)C(=O)C(=O)S + methylamine (CN) = CN=C(C(=O)S)C(C)(C)C + water (O)", "heat_of_reaction_kcal_per_mol": -0.4, "gibbs_energy_of_reaction_kcal_per_mol": 0.6}
{"reaction": "CC(C)CCC(C)C=O + chlorine (ClCl) = CC(C=O)CC(Cl)C(C)C + hydrogen chloride (Cl)", "heat_of_reaction_kcal_per_mol": -32.8, "gibbs_energy_of_reaction_kcal_per_mol": -31.8}
{"reaction": "CC(C)CCC(C)C=O + methane (C) = propane (CCC) + CCCC(C)C=O", "heat_of_reaction_kcal_per_mol": 4.0, "gibbs_energy_of_reaction_kcal_per_mol": 2.1}
{"reaction": "CC(C)CCC(C)C=O + methanol (CO) = COC(O)C(C)CCC(C)C", "heat_of_reaction_kcal_per_mol": -11.3, "gibbs_energy_of_reaction_kcal_per_mol": 1.8}
{"reaction": "CC(C)CCC(C)C=O + hydrogen peroxide (OO) = CC(C)CCC(C)C(=O)O + water (O)", "heat_of_reaction_kcal_per_mol": -88.9, "gibbs_energy_of_reaction_kcal_per_mol": -87.4}
{"reaction": "CC(C)CCC(C)C=O + water (O) = CC(C)CCC(C)C(O)O", "heat_of_reaction_kcal_per_mol": -6.7, "gibbs_energy_of_reaction_kcal_per_mol": 5.0}
{"reaction": "CC(C)CCC(C)C=O + hydrogen cyanide (C#N) = CC(C)CCC(C)C(O)C#N", "heat_of_reaction_kcal_per_mol": -13.9, "gibbs_energy_of_reaction_kcal_per_mol": -2.5}
{"reaction": "CC(C)CCC(C)C=O + methane (C) = formaldehyde (C=O) + CC(C)CCC(C)C", "heat_of_reaction_kcal_per_mol": 10.6, "gibbs_energy_of_reaction_kcal_per_mol": 9.9}
{"reaction": "CC(C)CCC(C)C=O + hydrogen ([H][H]) = CC(C)CCC(C)CO", "heat_of_reaction_kcal_per_mol": -16.3, "gibbs_energy_of_reaction_kcal_per_mol": -7.2}
{"reaction": "N#CC(CF)CCF + chlorine (ClCl) = N#CC(Cl)(CF)CCF + hydrogen chloride (Cl)", "heat_of_reaction_kcal_per_mol": -23.6, "gibbs_energy_of_reaction_kcal_per_mol": -22.5}
{"reaction": "N#CC(CF)CCF + methane (C) = hydrogen cyanide (C#N) + CC(CF)CCF", "heat_of_reaction_kcal_per_mol": 7.6, "gibbs_energy_of_reaction_kcal_per_mol": 7.5}
{"reaction": "N#CC(CF)CCF + methane (C) = CCF + N#CCCCF", "heat_of_reaction_kcal_per_mol": 1.3, "gibbs_energy_of_reaction_kcal_per_mol": -0.8}
{"reaction": "N#CC(CF)CCF + chlorine (ClCl) = N#CC(CF)C(Cl)CF + hydrogen chloride (Cl)", "heat_of_reaction_kcal_per_mol": -27.8, "gibbs_energy_of_reaction_kcal_per_mol": -26.9}
{"reaction": "N#CC(CF)CCF + water (O) = NC(=O)C(CF)CCF", "heat_of_reaction_kcal_per_mol": -19.6, "gibbs_energy_of_reaction_kcal_per_mol": -8.0}